Conformers, computed (isolated molecules, atoms numbered as in the SMILES, hydrogens last, ±0.4 kJ/mol)

ONCNc1nnn[nH]1

| conformer | shape | energy above the lowest (kJ/mol) |
| --- | --- | --- |
| 1 | H10-O1-N2-C3 -127°; O1-N2-C3-N4 -70°; N2-C3-N4-C5 94°; C3-N4-C5-N6 144°; hydrogen bond N9-H···O1 2.02 Å | 0.00 |
| 2 | H10-O1-N2-C3 -126°; O1-N2-C3-N4 -172°; N2-C3-N4-C5 -74°; C3-N4-C5-N6 -145° | 6.79 |
| 3 | H10-O1-N2-C3 -127°; O1-N2-C3-N4 79°; N2-C3-N4-C5 -85°; C3-N4-C5-N6 -174°; hydrogen bond N9-H···O1 2.26 Å | 7.31 |
| 4 | H10-O1-N2-C3 -122°; O1-N2-C3-N4 -55°; N2-C3-N4-C5 -172°; C3-N4-C5-N6 13° | 7.72 |
| 5 | H10-O1-N2-C3 -125°; O1-N2-C3-N4 179°; N2-C3-N4-C5 69°; C3-N4-C5-N6 5° | 11.78 |

ONCOc1c(Cl)cc(Cl)c(F)c1F

| conformer | shape | energy above the lowest (kJ/mol) |
| --- | --- | --- |
| 1 | H15-O1-N2-C3 -126°; O1-N2-C3-O4 -68°; N2-C3-O4-C5 78°; C3-O4-C5-C6 -116° | 0.00 |
| 2 | H15-O1-N2-C3 108°; O1-N2-C3-O4 -80°; N2-C3-O4-C5 -62°; C3-O4-C5-C6 -86° | 0.13 |
| 3 | H15-O1-N2-C3 -125°; O1-N2-C3-O4 -69°; N2-C3-O4-C5 78°; C3-O4-C5-C6 79° | 0.43 |
| 4 | H15-O1-N2-C3 125°; O1-N2-C3-O4 61°; N2-C3-O4-C5 112°; C3-O4-C5-C6 132° | 8.59 |
| 5 | H15-O1-N2-C3 -126°; O1-N2-C3-O4 -65°; N2-C3-O4-C5 -149°; C3-O4-C5-C6 136° | 8.92 |

ONCOc1ccc2c(F)c(Cl)ccc2n1

| conformer | shape | energy above the lowest (kJ/mol) |
| --- | --- | --- |
| 1 | H17-O1-N2-C3 124°; O1-N2-C3-O4 57°; N2-C3-O4-C5 72°; C3-O4-C5-C6 178° | 0.00 |
| 2 | H17-O1-N2-C3 -52°; O1-N2-C3-O4 58°; N2-C3-O4-C5 75°; C3-O4-C5-C6 176° | 6.39 |
| 3 | H17-O1-N2-C3 124°; O1-N2-C3-O4 64°; N2-C3-O4-C5 -179°; C3-O4-C5-C6 179° | 6.88 |
| 4 | H17-O1-N2-C3 -39°; O1-N2-C3-O4 85°; N2-C3-O4-C5 -78°; C3-O4-C5-C6 -165°; hydrogen bond O1-H···N16 1.82 Å | 7.33 |

ONCOc1nc[nH]n1

| conformer | shape | energy above the lowest (kJ/mol) |
| --- | --- | --- |
| 1 | H10-O1-N2-C3 123°; O1-N2-C3-O4 58°; N2-C3-O4-C5 70°; C3-O4-C5-N6 -6° | 0.00 |
| 2 | H10-O1-N2-C3 -125°; O1-N2-C3-O4 -65°; N2-C3-O4-C5 179°; C3-O4-C5-N6 179° | 5.96 |
| 3 | H10-O1-N2-C3 52°; O1-N2-C3-O4 -60°; N2-C3-O4-C5 177°; C3-O4-C5-N6 -176° | 6.08 |
| 4 | H10-O1-N2-C3 -114°; O1-N2-C3-O4 84°; N2-C3-O4-C5 73°; C3-O4-C5-N6 23° | 9.03 |
| 5 | H10-O1-N2-C3 -110°; O1-N2-C3-O4 82°; N2-C3-O4-C5 -178°; C3-O4-C5-N6 176° | 10.59 |

ONC[P@@](CCCl)OCc1nnn[nH]1

| conformer | shape | energy above the lowest (kJ/mol) |
| --- | --- | --- |
| 1 | H15-O1-N2-C3 125°; O1-N2-C3-P4 -78°; N2-C3-P4-C5 -178°; C3-P4-C5-C6 172°; P4-C5-C6-Cl7 -180° | 0.00 |
| 2 | H15-O1-N2-C3 -127°; O1-N2-C3-P4 -178°; N2-C3-P4-C5 -180°; C3-P4-C5-C6 -166°; P4-C5-C6-Cl7 -59° | 0.20 |
| 3 | H15-O1-N2-C3 -125°; O1-N2-C3-P4 -176°; N2-C3-P4-C5 178°; C3-P4-C5-C6 -82°; P4-C5-C6-Cl7 -176° | 5.02 |
| 4 | H15-O1-N2-C3 -125°; O1-N2-C3-P4 -167°; N2-C3-P4-C5 -52°; C3-P4-C5-C6 157°; P4-C5-C6-Cl7 56° | 12.62 |
| 5 | H15-O1-N2-C3 126°; O1-N2-C3-P4 178°; N2-C3-P4-C5 78°; C3-P4-C5-C6 -167°; P4-C5-C6-Cl7 -61° | 18.96 |

ONCS[C@@H]1CSC[C@@H]1C#Cc1ncn[nH]1

| conformer | shape | energy above the lowest (kJ/mol) |
| --- | --- | --- |
| 1 | H17-O1-N2-C3 -127°; O1-N2-C3-S4 -65°; N2-C3-S4-C5 79°; C3-S4-C5-C6 -107° | 0.00 |
| 2 | H17-O1-N2-C3 -126°; O1-N2-C3-S4 -165°; N2-C3-S4-C5 -71°; C3-S4-C5-C6 -165° | 0.82 |
| 3 | H17-O1-N2-C3 125°; O1-N2-C3-S4 169°; N2-C3-S4-C5 60°; C3-S4-C5-C6 171° | 1.59 |
| 4 | H17-O1-N2-C3 -124°; O1-N2-C3-S4 -166°; N2-C3-S4-C5 -71°; C3-S4-C5-C6 -157° | 2.78 |
| 5 | H17-O1-N2-C3 -124°; O1-N2-C3-S4 -165°; N2-C3-S4-C5 -73°; C3-S4-C5-C6 -162° | 2.95 |